Calculated geometry and vibrations (gas phase, Å, at the energy minimum)

**O=C[C@H](F)/C=C/C(=O)O, C5H5FO3**

Frequencies (harmonic, cm-1): 42, 60, 109, 143, 154, 250, 260, 414, 478, 499, 604, 609, 690, 733, 874, 901, 952, 1004, 1035, 1085, 1145, 1168, 1264, 1285, 1308, 1340, 1394, 1405, 1714, 1792, 1806, 2965, 3065, 3187, 3227, 3775
Zero-point energy: 256 kJ/mol
Entropy at 298.15 K (vibrations below 60 cm^-1 counted as 60): 400.9 J/(mol K)
Rotational constants (GHz): 3.256, 0.781, 0.657

14
O=C[C@H](F)/C=C/C(=O)O C5H5FO3
F 2.1074 0.1927 -0.8596
C 0.6555 -0.9823 -2.2887
H 0.7753 1.1332 -2.0362
H 1.0742 0.2448 1.3375
C -1.0509 0.2868 1.9281
C -0.2048 0.2758 -0.3463
C 0.0645 0.2640 0.9575
C 0.8422 0.2438 -1.4060
O -0.5939 0.2931 3.1956
O -2.2230 0.2991 1.6532
H -1.3734 0.3056 3.7650
H 1.4285 -1.7588 -2.1638
H -1.2323 0.2939 -0.6885
O -0.2693 -1.0916 -3.0478

**O=C[C@H](F)/C=C/C(F)(F)F, C5H4F4O**

Frequencies (harmonic, cm-1): 33, 59, 102, 115, 147, 234, 253, 378, 406, 446, 509, 553, 585, 611, 720, 842, 887, 900, 995, 1030, 1083, 1146, 1180, 1186, 1281, 1303, 1319, 1334, 1355, 1402, 1741, 1794, 2969, 3064, 3201, 3220
Zero-point energy: 230 kJ/mol
Entropy at 298.15 K (vibrations below 60 cm^-1 counted as 60): 415.5 J/(mol K)
Rotational constants (GHz): 2.491, 0.624, 0.560

14
O=C[C@H](F)/C=C/C(F)(F)F C5H4F4O
C 1.9483 0.7974 -1.3063
H 0.0293 -1.1409 -0.8252
O 2.3943 -0.0814 -1.9938
F -0.7864 -1.3167 2.7462
C -1.3173 -1.2208 1.5208
F -2.6418 -1.1047 1.6786
H -0.0132 1.0765 -2.0952
H 2.5813 1.5191 -0.7642
H -0.9186 0.9117 1.2617
C 0.4509 0.9878 -1.1107
C -0.7615 -0.0463 0.7889
F 0.2468 2.1679 -0.4286
C -0.1226 -0.1728 -0.3671
F -1.0894 -2.3767 0.8948

**O=C[C@H](F)/C=C\C(F)(F)F, C5H4F4O**

Frequencies (harmonic, cm-1): 30, 63, 93, 138, 172, 260, 317, 344, 390, 474, 526, 548, 582, 643, 732, 770, 820, 880, 997, 1047, 1074, 1108, 1179, 1197, 1247, 1299, 1318, 1345, 1390, 1452, 1734, 1798, 2965, 3103, 3182, 3208
Zero-point energy: 230 kJ/mol
Entropy at 298.15 K (vibrations below 60 cm^-1 counted as 60): 409.1 J/(mol K)
Rotational constants (GHz): 2.302, 0.863, 0.744

14
O=C[C@H](F)/C=C\C(F)(F)F C5H4F4O
H 0.6157 -0.7150 -1.3908
H -0.2884 -1.6489 1.3247
F 0.2491 2.5614 0.9229
C -1.5023 -0.5056 -1.2785
F -0.2613 -2.4672 -0.9656
C 0.9900 1.5041 0.5862
H -2.0325 -1.1577 -1.9923
C -0.1906 -1.0968 -0.7668
F 2.2474 1.7709 0.9689
H 0.5596 0.3255 2.3403
C 0.5001 0.2670 1.2629
O -1.9138 0.5730 -0.9502
F 0.9969 1.4242 -0.7477
C 0.0301 -0.8350 0.6861